## Bonds broken and formed, computed (isolated molecules, 298.15 K, bond dissociation enthalpies in kcal/mol, ±0.6 kcal/mol)

CS(=O)(=O)CC(Cl)c1ccccc1 + ammonia (N) → CS(=O)(=O)CC(Cl)c1ccc(N)cc1 + hydrogen ([H][H])
Broken: C-H in CS(=O)(=O)CC(Cl)c1ccccc1 113.2, N-H in ammonia (N) 107.2
Formed: C-N in CS(=O)(=O)CC(Cl)c1ccc(N)cc1 105.4, H-H in hydrogen ([H][H]) 104.1
ΔH = 220.4 - 209.5 = 10.9 kcal/mol

CC(C)(C)c1c[nH]c2ccccc12 + water (O) → Oc1c[nH]c2ccccc12 + isobutane (CC(C)C)
Broken: C-C in CC(C)(C)c1c[nH]c2ccccc12 106.5, O-H in water (O) 118.6
Formed: C-O in Oc1c[nH]c2ccccc12 112.8, C-H in isobutane (CC(C)C) 96.8
ΔH = 225.1 - 209.6 = 15.5 kcal/mol

c1cc2ccc3c(c2nn1)CCSCC3 + chloromethane (CCl) → methane (C) + ClC1Cc2c(ccc3ccnnc23)CCS1
Broken: H-C in c1cc2ccc3c(c2nn1)CCSCC3 94.0, C-Cl in chloromethane (CCl) 83.6
Formed: H-C in methane (C) 104.7, C-Cl in ClC1Cc2c(ccc3ccnnc23)CCS1 77.7
ΔH = 177.6 - 182.4 = -4.8 kcal/mol